Computed positions (pm), a relaxed molecule. Atoms in no particular order

atom x y z
C1 -40.4 73.8 28.1
H2 146.9 160.9 89.6
C3 65.3 37.8 243.1
H4 19.1 68.2 -308.8
H5 20.4 -62.7 476.6
H6 -61.9 -367.5 -184.5
H7 24.7 -298.2 -45.3
C8 -19.4 -160.5 -199.1
O9 -123.5 -126.1 -248.8
H10 -125.0 -136.0 443.5
C11 54.7 60.0 -205.8
H12 -225.8 -30.1 0.8
O13 294.8 103.8 -218.2
C14 12.8 274.5 -120.5
O15 82.4 -75.0 -175.0
C16 15.8 -298.6 -153.9
H17 112.0 -328.1 -195.1
N18 -34.8 -110.2 407.3
H19 -32.0 329.5 -203.2
C20 183.9 139.2 -192.6
H21 147.9 56.5 310.5
C22 -38.8 -46.2 283.3
C23 -143.7 -69.6 194.2
O24 154.2 262.6 -146.1
C25 64.4 96.6 117.4
H26 -143.4 127.2 -150.0
H27 -225.2 -134.4 223.5
H28 1.0 330.8 -28.5
C29 -143.8 -10.3 68.7
C30 -42.1 131.9 -110.8

Bonds of each atom but hydrogen, with their lengths:
C1: C25 139.6, C29 139.3, C30 150.6
C3: H21 108.2, C22 139.7, C25 138.8
C8: O9 120.4, O15 135.1, C16 149.5
O9: C8 120.4
C11: H4 109.3, O15 141.2, C20 152.1, C30 153.5
O13: C20 119.2
C14: H19 109.0, O24 144.2, H28 108.5, C30 153.1
O15: C8 135.1, C11 141.2
C16: H6 108.3, H7 109.0, C8 149.5, H17 108.7
N18: H5 100.5, H10 100.6, C22 139.6
C20: C11 152.1, O13 119.2, O24 135.2
C22: C3 139.7, N18 139.6, C23 139.6
C23: C22 139.6, H27 108.2, C29 138.8
O24: C14 144.2, C20 135.2
C25: C1 139.6, H2 108.2, C3 138.8
C29: C1 139.3, H12 108.3, C23 138.8
C30: C1 150.6, C11 153.5, C14 153.1, H26 108.7

Double bonds: C8=O9, O13=C20
Aromatic bonds: C1:C25, C1:C29, C3:C22, C3:C25, C22:C23, C23:C29

SMILES: CC(=O)O[C@@H]1C(=O)OC[C@@H]1c1ccc(N)cc1

Atoms in the order of the SMILES: C16, C8, O9, O15, C11, C20, O13, O24, C14, C30, C1, C29, C23, C22, N18, C3, C25